Enthalpies of isomers, calculated (isolated molecules, 298.15 K):

**C8H10N2O2S2 (±0.6 kcal/mol)**

isomer	relative enthalpy (kcal/mol)
O=C(N[C@H]1OCCCS1)c1ccsn1	0.0
CCO[C@H]1Sc2c(NC(C)=O)nsc21	26.5
C[S@](=O)NC(=S)NOc1ccccc1	54.2
Nc1ccc(CSSC[N+](=O)[O-])cc1	55.2
NCSSCc1ccc([N+](=O)[O-])cc1	56.0

**C14H20FN7S (±0.3 kcal/mol)**

isomer	relative enthalpy (kcal/mol)
CN(c1nnc(F)s1)[C@H](CCn1nccn1)/N=C/C1CCCC1	0.0
CN(c1nnc(F)s1)[C@H](CCn1nccn1)/N=C\C1CCCC1	2.3

**C9H8F2N2O2S (±0.3 kcal/mol)**

isomer	relative enthalpy (kcal/mol)
CSc1c(C#C/C(=N\O)C(F)F)coc1N	0.0
CSc1c(C#C/C(=N/O)C(F)F)coc1N	3.5

**C7H7NO3 (±0.5 kcal/mol)**

isomer	relative enthalpy (kcal/mol)
COC(=O)/C=C/C(=O)CC#N	0.0
N#CC(=O)/C=C/[C@H](O)[C@H]1CO1	38.4
N#C[C@H](O)/C=C\C(=O)[C@@H]1CO1	39.1
CC#CCC(=O)/C=C/[N+](=O)[O-]	96.4

**C8H14NOP (±0.2 kcal/mol)**

isomer	relative enthalpy (kcal/mol)
C=C(C)CC(=O)/N=C/P(C)C	0.0
C=C(C)CC(=O)/N=C\P(C)C	0.7

**C8H14O2 (±0.2 kcal/mol)**

isomer	relative enthalpy (kcal/mol)
C[C@H]1CCC[C@@H](C(=O)O)C1	0.0
C[C@H]1CCC[C@H](C(=O)O)C1	0.5